## Proton affinities of CC(=O)OOCO, calculated (gas phase, 298.15 K, from a machine-learned potential, ±1.8 kJ/mol)

ion formed      atom  proton affinity (kJ/mol)
CC(=[OH+])OOCO  O     822